Reaction enthalpies from bond strengths, computed (isolated molecules, 298.15 K, bond dissociation enthalpies in kcal/mol, machine-learned potential, ±0.5 kcal/mol):

O=CCOC(=O)CO + water, O -> O=C(O)COC(=O)CO + hydrogen, [H][H]; broken C-H in O=CCOC(=O)CO 89.8, O-H in water, O 118.6; formed C-O in O=C(O)COC(=O)CO 109.5, H-H in hydrogen, [H][H] 104.1; ΔH 208.4 - 213.6 = -5.2 kcal/mol

O=CCOC(=O)C[N+](=O)[O-] + chloromethane, CCl -> COCC=O + O=C(Cl)C[N+](=O)[O-]; broken O-C in O=CCOC(=O)C[N+](=O)[O-] 99.9, C-Cl in chloromethane, CCl 83.6; formed O-C in COCC=O 84.0, C-Cl in O=C(Cl)C[N+](=O)[O-] 82.3; ΔH 183.5 - 166.3 = 17.2 kcal/mol